Distorted molecules: computed positions (Å), displacements from the relaxed shape (Å), forces (eV/Å, ±0.009) and work on the way back, half of force times distance (eV); atoms in the order of the SMILES, hydrogens last

## CO/C=C\[C@H]1CO1

Positions:
C1 1.00 2.33 -1.35
O2 0.22 1.39 -0.40
C3 0.37 0.21 -0.80
C4 0.21 -1.03 -0.36
C5 -0.42 -0.89 1.15
C6 -1.36 -1.96 1.68
O7 0.09 -2.01 2.00
H8 0.63 3.44 -0.72
H9 0.69 2.41 -2.29
H10 1.94 2.26 -0.98
H11 0.77 0.11 -2.01
H12 0.20 -1.98 -0.71
H13 -0.42 0.02 1.45
H14 -1.93 -1.61 2.58
H15 -1.68 -2.67 0.81

Displacements:
C1 0.07 -0.06 -0.14
O2 0.01 -0.02 0.08
C3 0.03 0.06 0.18
C4 0.17 -0.09 -0.09
C5 -0.01 0.01 0.02
C6 -0.05 -0.03 0.02
O7 0.01 -0.04 0.04
H8 -0.06 0.09 0.04
H9 0.06 0.02 -0.03
H10 -0.07 0.05 0.16
H11 0.09 0.02 0.00
H12 0.08 -0.08 0.04
H13 -0.02 -0.05 -0.16
H14 0.03 0.08 0.08
H15 -0.02 0.04 -0.19

Forces:
C1 -3.65 3.64 9.23
O2 0.21 4.67 -0.21
C3 2.79 -5.35 -8.48
C4 -3.11 3.45 6.81
C5 1.10 -9.07 -3.78
C6 1.84 1.01 -1.46
O7 -1.81 1.21 -0.56
H8 1.06 -2.93 -2.30
H9 -1.25 -0.56 -4.19
H10 2.96 -0.58 -0.23
H11 -0.88 0.58 2.90
H12 0.47 -1.81 -1.62
H13 0.11 5.67 2.73
H14 0.00 -0.99 -1.19
H15 0.16 1.05 2.35

Work:
C1 0.88
O2 0.05
C3 0.88
C4 0.73
C5 0.09
C6 0.08
O7 0.04
H8 0.21
H9 -0.02
H10 0.14
H11 0.03
H12 -0.06
H13 0.36
H14 0.09
H15 0.20

Sum of the work: 3.71 eV. Energy above the relaxed shape: 4.09 eV

## C#CCc1cc(OC(C)=O)[nH]n1

Positions:
C1 0.53 3.98 2.06
C2 1.09 2.91 2.08
C3 1.75 1.61 2.09
C4 1.18 0.66 1.08
C5 -0.06 0.48 0.62
C6 -0.10 -0.51 -0.24
O7 -1.17 -1.00 -0.94
C8 -1.02 -2.02 -1.82
C9 -2.34 -2.37 -2.44
O10 0.03 -2.56 -2.06
N11 1.17 -0.95 -0.30
N12 1.98 -0.24 0.51
H13 0.04 4.92 2.05
H14 1.66 1.18 3.09
H15 2.82 1.73 1.89
H16 -1.00 1.13 0.92
H17 -2.80 -1.47 -2.85
H18 -2.19 -3.11 -3.21
H19 -3.00 -2.76 -1.67
H20 1.51 -1.69 -0.88

Displacements:
C1 0.00 0.00 0.00
C2 0.00 0.00 0.00
C3 0.00 0.00 0.00
C4 0.00 0.00 0.00
C5 0.09 -0.06 -0.03
C6 0.00 0.00 0.00
O7 0.00 0.00 0.00
C8 0.00 0.00 0.00
C9 0.00 0.00 0.00
O10 0.00 0.00 0.00
N11 0.00 0.00 0.00
N12 0.00 0.00 0.00
H13 0.00 0.00 0.00
H14 0.00 0.00 0.00
H15 0.00 0.00 0.00
H16 0.00 0.00 0.00
H17 0.00 0.00 0.00
H18 0.00 0.00 0.00
H19 0.00 0.00 0.00
H20 0.00 0.00 0.00

Forces:
C1 0.05 -0.09 0.01
C2 -0.06 0.11 -0.01
C3 -0.13 -0.01 0.00
C4 2.47 -0.31 0.37
C5 -6.59 4.97 2.52
C6 0.88 -2.45 -1.87
O7 -0.07 0.21 0.17
C8 0.03 0.00 0.01
C9 -0.02 -0.01 0.02
O10 -0.01 0.00 0.00
N11 0.60 -0.50 -0.28
N12 0.61 -0.43 -0.23
H13 -0.01 0.01 0.00
H14 0.00 0.00 -0.01
H15 -0.02 -0.02 -0.03
H16 2.16 -1.51 -0.68
H17 0.00 0.01 -0.01
H18 0.01 -0.01 -0.01
H19 0.01 0.01 -0.01
H20 0.08 0.01 0.03

Work:
C1 0.00
C2 0.00
C3 0.00
C4 0.00
C5 0.48
C6 0.00
O7 0.00
C8 0.00
C9 0.00
O10 0.00
N11 0.00
N12 0.00
H13 0.00
H14 0.00
H15 0.00
H16 0.00
H17 0.00
H18 0.00
H19 0.00
H20 0.00

Sum of the work: 0.48 eV. Energy above the relaxed shape: 0.47 eV